## Isomers, computed (gas phase, 298.15 K)

### C7H8O3 (±0.2 kcal/mol)

isomer,enthalpy above the lowest of these (kcal/mol)
CC#C[C@@H](O)/C=C/C(=O)O,0.0
CC#C[C@@H](O)/C=C\C(=O)O,1.2

### C12H21FN4O3 (±0.3 kcal/mol)

isomer,enthalpy above the lowest of these (kcal/mol)
CNc1nc([C@@](C)(CF)C/C=N/O)c(COC)n1CO,0.0
CNc1nc([C@@](C)(CF)C/C=N\O)c(COC)n1CO,1.2

### C9H6OS (±0.5 kcal/mol)

isomer,enthalpy above the lowest of these (kcal/mol)
C#Cc1c(S)cccc1C=O,0.0
C#CCC(=C=O)c1cccs1,24.7

### C2H2F2O (±0.2 kcal/mol)

isomer,enthalpy above the lowest of these (kcal/mol)
O=C(F)CF,0.0
O=CC(F)F,13.3
F[C@@H]1O[C@H]1F,29.3

### C5H9N3O2S (±0.2 kcal/mol)

isomer,enthalpy above the lowest of these (kcal/mol)
C[S@@](=O)C[C@](N)(C#N)C(N)=O,0.0
C[S@@](=O)C[C@@](N)(C#N)C(N)=O,0.2

### C12H21F3O2P2 (±0.8 kcal/mol)

isomer,enthalpy above the lowest of these (kcal/mol)
CC(=O)C[P@@](C)C[P@@](C)[C@@H]1CCC[C@H]1OC(F)(F)F,0.0
CP(C)C(=O)[C@@]1(OC(F)(F)F)CCCC[C@@H]1P(C)C,4.5